Electron affinities of radicals (calculated, gas phase, 298.15 K, ±0.6 kcal/mol):

radical	anion	electron affinity (kcal/mol)
[NH]C1CCSCC(N)C1NC(=O)NC1CC1	[NH-]C1CCSCC(N)C1NC(=O)NC1CC1	37.3
[NH]C1CSCCC(N)C1NC(=O)NC1CC1	[NH-]C1CSCCC(N)C1NC(=O)NC1CC1	44.2
COC(=O)[CH]CC(C[N+](=O)[O-])C(C)=O	COC(=O)[CH-]CC(C[N+](=O)[O-])C(C)=O	53.4
COC(=O)CC[C](C[N+](=O)[O-])C(C)=O	COC(=O)CC[C-](C[N+](=O)[O-])C(C)=O	56.4
NC1CCSCC(N)C1NC(=O)[N]C1CC1	NC1CCSCC(N)C1NC(=O)[N-]C1CC1	57.9
[CH2]C(=O)C(CCC(=O)OC)C[N+](=O)[O-]	[CH2-]C(=O)C(CCC(=O)OC)C[N+](=O)[O-]	58.8
NC1CCSCC(N)C1[N]C(=O)NC1CC1	NC1CCSCC(N)C1[N-]C(=O)NC1CC1	68.5
[O]c1cc(F)on1	[O-]c1cc(F)on1	69.7